Reaction enthalpies from bond strengths, computed (isolated molecules, 298.15 K, bond dissociation enthalpies in kJ/mol, ±2 kJ/mol)

NCc1ccc([N+](=O)[O-])nc1 + N (ammonia) → NCN + O=[N+]([O-])c1ccccn1 (2-nitropyridine); broken C-C in NCc1ccc([N+](=O)[O-])nc1 409.0, N-H in N (ammonia) 448.6; formed C-N in NCN 342.5, C-H in O=[N+]([O-])c1ccccn1 (2-nitropyridine) 478.5; ΔH 857.6 - 821.0 = 36.6 kJ/mol

CC(=O)Oc1cnccc1C(C)=O + F (hydrogen fluoride) → CF (fluoromethane) + CC(=O)Oc1cnccc1C=O; broken C-C in CC(=O)Oc1cnccc1C(C)=O 358.1, F-H in F (hydrogen fluoride) 570.3; formed C-F in CF (fluoromethane) 461.5, C-H in CC(=O)Oc1cnccc1C=O 381.7; ΔH 928.4 - 843.2 = 85.2 kJ/mol

N#CCCC(=O)OCc1ccc([N+](=O)[O-])cc1 + OO (hydrogen peroxide) → N#CCCC(=O)O + O=[N+]([O-])c1ccc(COO)cc1; broken C-O in N#CCCC(=O)OCc1ccc([N+](=O)[O-])cc1 420.6, O-O in OO (hydrogen peroxide) 209.5; formed C-O in N#CCCC(=O)O 460.6, O-O in O=[N+]([O-])c1ccc(COO)cc1 185.0; ΔH 630.1 - 645.6 = -15.5 kJ/mol